Computed reaction thermochemistry (gas phase, 298.15 K, ±0.03 eV)

reaction,type,reaction enthalpy (eV)
CCC(C)N[N+](=O)[O-] + chlorine (ClCl) = CC(CCCl)N[N+](=O)[O-] + hydrogen chloride (Cl),chlorination of a saturated carbon,-1.214
CCC(C)N[N+](=O)[O-] + methane (C) = ethane (CC) + CCCN[N+](=O)[O-],exchange of groups with methane,0.232
CCC(C)N[N+](=O)[O-] + chlorine (ClCl) = CC(Cl)C(C)N[N+](=O)[O-] + hydrogen chloride (Cl),chlorination of a saturated carbon,-1.356
CCC(C)N[N+](=O)[O-] + methane (C) = propane (CCC) + CCN[N+](=O)[O-],exchange of groups with methane,0.236
CCC(C)OOC + hydrogen ([H][H]) = CCC(C)O + methanol (CO),reduction of the peroxide with hydrogen,-2.918
CCC(C)OOC + chlorine (ClCl) = CCC(C)OOCCl + hydrogen chloride (Cl),chlorination of a saturated carbon,-1.394
CCC(C)OOC + chlorine (ClCl) = COOC(C)C(C)Cl + hydrogen chloride (Cl),chlorination of a saturated carbon,-1.335
CCC(C)OOC + methane (C) = ethane (CC) + COOC(C)C,exchange of groups with methane,0.105
CCC(C)OP(=O)(O)O + chlorine (ClCl) = CCC(CCl)OP(=O)(O)O + hydrogen chloride (Cl),chlorination of a saturated carbon,-1.198
CCC(C)OP(=O)(O)O + water (O) = CCC(C)O + phosphoric acid (O=P(O)(O)O),hydrolysis of the phosphate,0.186
CCC(C)OP(=O)(O)O + methane (C) = ethane (CC) + CCCOP(=O)(O)O,exchange of groups with methane,0.314
CCC(C)OP(=O)(O)O + chlorine (ClCl) = CCC(C)(Cl)OP(=O)(O)O + hydrogen chloride (Cl),chlorination of a saturated carbon,-1.318
CCC(C)OP(=O)(O)O + methane (C) = propane (CCC) + CCOP(=O)(O)O,exchange of groups with methane,0.319
CCC(C)OS(=O)(=O)O + methane (C) = propane (CCC) + CCOS(=O)(=O)O,exchange of groups with methane,0.309
CCC(C)OS(=O)(=O)O + chlorine (ClCl) = CCC(CCl)OS(=O)(=O)O + hydrogen chloride (Cl),chlorination of a saturated carbon,-1.144
CCC(C)OS(=O)(=O)O + chlorine (ClCl) = CCC(C)(Cl)OS(=O)(=O)O + hydrogen chloride (Cl),chlorination of a saturated carbon,-1.252
CCC(C)OS(=O)(=O)O + methane (C) = ethane (CC) + CCCOS(=O)(=O)O,exchange of groups with methane,0.304
CCC(C)OS(=O)(=O)O + water (O) = CCC(C)O + O=S(=O)(O)O,hydrolysis of the sulfonate or sulfate,0.281
CCC(C)P(C)(C)=O + chlorine (ClCl) = CCC(CCl)P(C)(C)=O + hydrogen chloride (Cl),chlorination of a saturated carbon,-1.243
CCC(C)P(C)(C)=O + chlorine (ClCl) = CCC(C)(Cl)P(C)(C)=O + hydrogen chloride (Cl),chlorination of a saturated carbon,-1.390
CCC(C)P(C)(C)=O + methane (C) = propane (CCC) + CCP(C)(C)=O,exchange of groups with methane,0.104
CCC(C)P(C)(C)=O + methane (C) = ethane (CC) + CCCP(C)(C)=O,exchange of groups with methane,0.098
CCCC(C)C(=O)OO + methane (C) = CCCC(C)C + performic acid (O=COO),exchange of groups with methane,0.507
CCCC(C)C(=O)OO + hydrogen ([H][H]) = CCCC(C)C(=O)O + water (O),reduction of the hydroperoxide with hydrogen,-3.351
CCCC(C)C(=O)OO + chlorine (ClCl) = CCC(Cl)C(C)C(=O)OO + hydrogen chloride (Cl),chlorination of a saturated carbon,-1.282
CCCC(C)C(=O)OO + dimethyl sulfide (CSC) = CCCC(C)C(=O)O + dimethyl sulfoxide (CS(C)=O),oxidation of dimethyl sulfide by the hydroperoxide,-2.029
CCCC(C)C(=O)OO + chlorine (ClCl) = CC(CCCCl)C(=O)OO + hydrogen chloride (Cl),chlorination of a saturated carbon,-1.252
CCCC(C)C(=O)OO + methane (C) = ethane (CC) + CCCCC(=O)OO,exchange of groups with methane,0.182